Computed geometry (isolated molecules, Å, at the energy minimum):

O=[N+]([O-])CCCc1cccs1, C7H9NO2S:

Rotational constants (GHz): 2.144, 0.558, 0.483

20
O=[N+]([O-])CCCc1cccs1 C7H9NO2S
H -3.6479 1.4931 -1.6718
H 0.7167 -1.4684 -1.7759
C 1.6504 0.7168 0.7429
C -0.7974 -0.3683 -0.7458
H -3.6792 0.4581 0.7429
S -1.4379 0.5385 -2.0633
H -1.4574 -0.8770 1.2367
C 0.5710 -0.9712 -0.8166
H 0.6446 -1.7464 -0.0510
C -2.8667 0.3532 0.0410
O 0.9569 -0.5203 2.5963
H 0.6898 1.1734 0.9577
H 1.5996 0.8467 -1.3689
C -2.8756 0.9046 -1.2068
H 2.6606 -0.4193 -0.7563
C -1.6726 -0.3750 0.3048
O 2.9316 -0.9103 1.7903
H 2.4592 1.4326 0.8631
C 1.6901 0.0565 -0.6224
N 1.8641 -0.3173 1.8032

O=[N+]([O-])NCCCF, C3H7FN2O2:

Rotational constants (GHz): 3.692, 1.262, 1.152

15
O=[N+]([O-])NCCCF C3H7FN2O2
H 0.5692 1.6605 0.1034
H -0.6849 2.3866 -0.9147
O 2.7092 -0.5729 0.9182
O 1.7340 -1.5511 -0.7667
C -0.6735 -0.9125 0.1696
H -0.7491 -1.8711 -0.3349
C -0.4681 1.5757 -0.2230
N 0.5316 -0.9220 0.9857
H -1.7595 0.2284 -1.2689
H 0.6174 -0.2207 1.7066
N 1.7360 -1.0104 0.3259
C -0.7573 0.2293 -0.8397
H -1.4876 -0.8400 0.8868
F -1.2671 1.7547 0.9052
H -0.0504 0.0655 -1.6534

O=[N+]([O-])NCCCO, C3H8N2O3:

Rotational constants (GHz): 4.111, 1.161, 0.952

16
O=[N+]([O-])NCCCO C3H8N2O3
H -0.1921 2.2037 0.6034
O -0.7115 -2.7082 -1.8505
N -0.8108 -1.4922 -1.8971
H -1.1534 0.8798 1.2472
H 1.0640 1.1251 2.3482
H -0.2707 -1.3921 -0.0166
C -0.2632 1.1172 0.6632
O -0.9829 -0.8191 -2.9010
C 0.9636 0.6103 1.3909
H 1.5879 -1.1272 2.0558
O 0.8136 -0.7935 1.6010
H 0.5013 0.7313 -1.3235
H -1.2164 1.1065 -1.2692
C -0.4191 0.5805 -0.7515
N -0.7697 -0.8318 -0.6960
H 1.8595 0.8097 0.7958

O=[N+]([O-])c1ccc(CCCC2CC2)cc1, C12H15NO2:

Rotational constants (GHz): 1.048, 0.271, 0.249

30
O=[N+]([O-])c1ccc(CCCC2CC2)cc1 C12H15NO2
H -0.3356 -0.5224 -2.6212
H -0.8204 -3.0634 2.3476
H -2.5098 -1.4599 1.1205
H 2.0776 -2.5874 1.4034
H -1.4800 -0.1020 1.5312
H -1.4310 2.2732 0.4258
C -0.7986 1.9913 -0.4058
C -2.0673 -0.1751 -0.5439
C 1.0019 2.4759 -1.8890
C 0.7599 -1.6413 2.9223
C 0.8251 1.2720 -2.5500
H 1.0784 -0.6494 2.6342
C -1.0065 0.7654 -1.0436
C 1.3594 -2.8061 2.1800
H 0.3735 3.8045 -0.3381
H 0.4106 -1.1519 0.2844
O 2.2052 4.4344 -1.7312
H -0.6196 -2.5070 -0.1365
H -2.9958 0.3777 -0.3921
H -2.2653 -0.9338 -1.3033
C -0.1852 0.4229 -2.1176
C 0.2037 2.8551 -0.8200
H 1.4675 1.0180 -3.3781
H 1.5496 -3.7126 2.7334
H 0.5517 -1.7645 3.9738
N 2.0675 3.3800 -2.3341
O 2.7553 3.0244 -3.2799
C -0.0653 -2.4094 1.9298
C -1.6680 -0.8603 0.7667
C -0.4382 -1.7482 0.6312

O=[N+]([O-])c1ccc(CCCCF)cc1, C10H12FNO2:

Rotational constants (GHz): 1.642, 0.257, 0.251

26
O=[N+]([O-])c1ccc(CCCCF)cc1 C10H12FNO2
O -1.6867 3.2783 3.3321
H -0.3951 -1.8886 1.4715
H 1.4925 -2.1203 -1.9808
C -0.2890 -0.8129 1.5241
F 0.5250 -1.5494 -4.3133
H -0.3435 0.3088 -1.7317
H 1.9577 -1.8561 0.3900
C 0.8319 -1.4738 -1.4028
H -0.0248 -2.0829 -1.1013
H -1.1918 -1.4666 -3.2801
H 1.5858 1.7061 0.2647
C -0.3546 -0.8123 -3.5262
C 0.8255 1.2047 0.8486
H 1.1958 0.2962 -2.5796
N -1.8533 2.0680 3.2887
C 0.6984 -0.1815 0.7627
C -0.0060 1.9532 1.6725
H 0.0829 3.0251 1.7497
C -0.9720 1.2900 2.4109
C -1.1309 -0.0866 2.3523
H -0.7135 0.0180 -4.1323
C 0.3505 -0.3302 -2.2839
H -1.8943 -0.5614 2.9480
C 1.5742 -0.9911 -0.1535
H 2.4367 -0.3936 -0.4542
O -2.7013 1.4586 3.9240

O=[N+]([O-])c1ccc(CCCO)cc1, C9H11NO3:

Rotational constants (GHz): 1.913, 0.383, 0.349

24
O=[N+]([O-])c1ccc(CCCO)cc1 C9H11NO3
H 0.2693 -0.0501 3.3785
C -0.9286 -1.8009 0.7292
H 1.5049 -0.1277 -1.4647
O 0.0381 -2.3105 4.1044
H -1.3057 1.3577 -1.7021
C -0.0780 -0.2321 2.3739
H 2.3272 0.9470 -2.6080
H 0.8427 -0.4447 -3.6874
C 1.3561 0.6852 -2.1815
C -0.1510 0.7795 1.4278
O -0.7453 -3.7062 2.6455
H 0.6917 2.7120 -2.2014
C -0.4685 -1.5100 2.0034
H 1.4502 2.2028 -0.6955
C -0.9913 -0.7731 -0.2026
C 0.7641 1.8916 -1.4864
H 0.1469 1.7835 1.7008
N -0.3869 -2.5900 2.9925
C -0.6040 0.5256 0.1310
C -0.6243 1.6227 -0.8955
O 0.4504 0.2832 -3.2039
H -1.2254 -2.8089 0.4866
H -0.9955 2.5408 -0.4381
H -1.3370 -0.9772 -1.2068